Deprotonation enthalpies, computed (gas phase, 298.15 K, machine-learned potential, ±2 kJ/mol)

NC(=O)CNC(=O)C(N)S

ion formed: atom, deprotonation enthalpy (kJ/mol)
- NC(=O)CNC(=O)C(N)[S-]: S, 1381.2
- NC(=O)C[N-]C(=O)C(N)S: N, 1425.0
- [NH-]C(=O)CNC(=O)C(N)S: N, 1460.6
- NC(=O)CNC(=O)[C-](N)S: C, 1484.4
- NC(=O)[CH-]NC(=O)C(N)S: C, 1506.8

NC(=O)CNC(=O)C(N)[N+](=O)[O-]

- NC(=O)CNC(=O)[C-](N)[N+](=O)[O-]: C, 1358.1
- NC(=O)C[N-]C(=O)C(N)[N+](=O)[O-]: N, 1393.6
- [NH-]C(=O)CNC(=O)C(N)[N+](=O)[O-]: N, 1430.9
- NC(=O)[CH-]NC(=O)C(N)[N+](=O)[O-]: C, 1477.4

NC(=O)CNC(=O)C(N)c1ccccc1

- NC(=O)C[N-]C(=O)C(N)c1ccccc1: N, 1437.7
- NC(=O)CNC(=O)[C-](N)c1ccccc1: C, 1459.8
- [NH-]C(=O)CNC(=O)C(N)c1ccccc1: N, 1467.2
- NC(=O)[CH-]NC(=O)C(N)c1ccccc1: C, 1514.4
- [NH-]C(C(=O)NCC(N)=O)c1ccccc1: N, 1532.5

NC(Br)C(=O)NCBr

- NC(Br)C(=O)[N-]CBr: N, 1400.3

NC(Br)C(=O)NCC(=O)O

- NC(Br)C(=O)NCC(=O)[O-]: O, 1371.4
- NC(Br)C(=O)[N-]CC(=O)O: N, 1380.1
- NC(Br)C(=O)N[CH-]C(=O)O: C, 1463.9

NC(Br)C(=O)NCC1CC1

- NC(Br)C(=O)[N-]CC1CC1: N, 1450.3

NC(Br)C(=O)NCCO

- NC(Br)C(=O)[N-]CCO: N, 1438.0
- N[C-](Br)C(=O)NCCO: C, 1505.6

NC(Br)C(=O)NCCc1ccccc1

- NC(Br)C(=O)[N-]CCc1ccccc1: N, 1445.9